# Bonds broken and formed (calculated, gas phase, 298.15 K, bond dissociation enthalpies in kJ/mol, ±3 kJ/mol)

Cc1ccc(C2CC=CC(=O)C2)cc1 + methane (C) -> CC1CC=CC(=O)C1 + toluene (Cc1ccccc1): ΔH 18.3 kJ/mol
  broken: C-C in Cc1ccc(C2CC=CC(=O)C2)cc1 424.8, C-H in methane (C) 438.0
  formed: C-C in CC1CC=CC(=O)C1 372.1, C-H in toluene (Cc1ccccc1) 472.4